Calculated positions (Å) and forces (eV/Å, ±0.009), a distorted molecule. Atoms in the order of the SMILES, hydrogens last

## C=C[C@@H](OC(C)=O)c1ccc(F)cc1

Energy above the relaxed shape: 0.155 eV

25
positions, forces
C -2.341 -1.404 -1.676 2.277 -2.523 -1.598
C -1.020 -1.245 -1.697 0.053 -0.100 -0.061
C -0.272 -0.090 -1.109 0.018 -0.007 -0.020
O -1.232 0.819 -0.535 -0.036 -0.001 0.002
C -0.841 2.106 -0.444 -0.014 0.021 0.017
C -1.890 2.928 0.241 0.010 -0.005 -0.021
O 0.212 2.518 -0.857 0.001 -0.007 -0.005
C 0.723 -0.517 -0.056 0.044 0.017 -0.024
C 2.014 0.007 -0.056 -0.041 -0.032 0.034
C 2.928 -0.362 0.925 0.022 0.028 -0.028
C 2.522 -1.250 1.902 -0.027 -0.030 0.024
F 3.397 -1.609 2.856 -0.006 0.004 -0.012
C 1.246 -1.786 1.935 0.023 -0.005 0.015
C 0.349 -1.414 0.943 -0.029 -0.014 0.015
H -2.796 -2.272 -2.129 0.045 -0.042 -0.028
H -2.934 -0.732 -1.249 -2.354 2.652 1.681
H -0.386 -1.992 -2.161 0.001 0.028 0.014
H 0.265 0.440 -1.898 -0.007 0.000 0.005
H -2.845 2.809 -0.266 0.002 0.001 0.000
H -1.590 3.970 0.244 0.000 -0.009 -0.004
H -2.010 2.573 1.262 -0.003 0.002 0.016
H 2.296 0.721 -0.815 0.014 0.017 -0.017
H 3.933 0.033 0.943 -0.001 -0.002 0.001
H 0.976 -2.478 2.718 0.001 0.004 -0.005
H -0.652 -1.825 0.943 0.009 0.002 0.001

Bond to hydrogen, length, relaxed length, force on H away from its neighbour:
C1–H15 1.080 1.080 0.027
C1–H16 0.993 1.079 3.924
C2–H17 1.084 1.084 -0.025
C3–H18 1.092 1.092 -0.007
C6–H19 1.088 1.088 -0.002
C6–H20 1.084 1.084 -0.009
C6–H21 1.088 1.088 0.015
C9–H22 1.080 1.080 0.027
C10–H23 1.080 1.080 -0.002
C13–H24 1.079 1.079 -0.006
C14–H25 1.082 1.082 -0.009